Geometry and vibrations, calculated (gas phase, Å, at the energy minimum)

C=C(C)[C@@H]1C(=O)NC(=O)[C@H]1N, C7H10N2O2

21
C7H10N2O2
N -1.151 0.710 1.961
H 1.467 -2.394 -2.029
C 0.353 -0.239 0.434
C 0.132 1.240 0.086
H 2.408 -1.533 -0.689
C -0.632 1.792 1.278
H -0.891 -2.087 -2.245
C -1.004 -1.469 -1.358
H -1.512 -0.547 -1.650
N 1.359 1.983 -0.105
C 0.328 -1.188 -0.729
C 1.463 -1.731 -1.175
H -0.565 1.310 -0.760
H 1.730 1.824 -1.031
H 1.166 2.973 -0.013
H -1.770 0.802 2.750
H 1.319 -0.303 0.941
H -1.652 -1.988 -0.651
O -0.782 2.952 1.566
O -1.069 -1.587 1.917
C -0.698 -0.521 1.502

Vibrational wavenumbers, cm⁻¹: 52, 56, 135, 145, 179, 198, 211, 297, 322, 377, 411, 474, 516, 537, 618, 634, 655, 668, 733, 746, 852, 867, 913, 927, 946, 1010, 1050, 1064, 1082, 1139, 1184, 1221, 1235, 1288, 1322, 1347, 1372, 1380, 1402, 1419, 1458, 1492, 1506, 1646, 1705, 1805, 1847, 2976, 3032, 3056, 3096, 3135, 3146, 3236, 3503, 3594, 3623
Zero-point energy: 107.0 kcal/mol
Entropy at 298.15 K (vibrations below 60 cm^-1 counted as 60): 427.6 J/(mol K)
Rotational constants (GHz): 1.631, 0.952, 0.702

C=C(C)[C@@H]1C(=O)NC(=O)[C@H]1OC(C)=O, C9H11NO4

25
C9H11NO4
C -0.333 -1.411 1.483
H 0.724 -2.046 -2.008
H 0.889 2.109 -1.830
C 1.125 1.162 -2.295
C 1.139 0.029 -1.592
H -3.015 2.484 0.473
O -0.756 1.140 2.149
O 2.967 -0.672 0.706
H 1.627 -1.211 -3.271
O -1.677 0.272 0.296
H -3.772 1.281 1.508
H 1.469 -2.023 2.375
C 1.496 -1.296 -2.196
C 0.779 0.040 -0.132
C 1.767 -0.724 0.746
C -0.571 -0.610 0.201
H -2.855 2.619 2.245
N 1.036 -1.505 1.627
H 2.424 -1.670 -1.761
H -0.859 -1.320 -0.574
O -1.163 -1.917 2.187
C -2.908 1.935 1.406
C -1.667 1.104 1.363
H 1.355 1.167 -3.351
H 0.778 1.063 0.244

Vibrational wavenumbers, cm⁻¹: 32, 52, 59, 88, 115, 136, 148, 155, 184, 217, 290, 304, 343, 408, 435, 477, 517, 534, 603, 622, 628, 644, 661, 706, 732, 769, 860, 871, 927, 928, 961, 1009, 1024, 1052, 1071, 1074, 1091, 1137, 1194, 1242, 1265, 1278, 1307, 1337, 1360, 1376, 1397, 1415, 1423, 1457, 1480, 1487, 1493, 1504, 1708, 1802, 1812, 1854, 3030, 3068, 3090, 3092, 3100, 3136, 3144, 3148, 3186, 3238, 3623
Zero-point energy: 122.8 kcal/mol
Entropy at 298.15 K (vibrations below 60 cm^-1 counted as 60): 493.8 J/(mol K)
Rotational constants (GHz): 0.989, 0.588, 0.461

C=C(C)[C@@H]1C(=O)NC(=O)[C@@H]1[SiH3], C7H11NO2Si

22
C7H11NO2Si
N -1.583 0.895 -1.756
H 2.578 -1.770 -0.445
H 1.562 -0.916 -1.732
Si 0.763 1.818 0.773
H -1.410 0.851 1.385
C 0.719 -1.824 1.521
H 0.501 -1.073 2.283
H -1.971 1.235 -2.621
C -1.623 1.629 -0.581
C -0.672 -0.557 -0.164
H 0.383 3.135 1.310
H 1.600 1.102 1.751
C -0.843 0.853 0.454
O -0.829 -1.120 -2.553
C 1.645 -1.301 -0.726
H -1.483 -1.195 0.206
H -0.015 -2.623 1.638
O -2.155 2.703 -0.460
C 0.634 -1.241 0.142
C -0.993 -0.351 -1.642
H 1.486 1.980 -0.501
H 1.708 -2.231 1.717

Vibrational wavenumbers, cm⁻¹: 39, 90, 130, 135, 164, 182, 200, 208, 279, 310, 402, 442, 508, 533, 568, 588, 606, 645, 655, 695, 710, 777, 792, 886, 911, 930, 936, 949, 952, 970, 1006, 1038, 1070, 1072, 1143, 1190, 1213, 1249, 1298, 1353, 1372, 1381, 1418, 1456, 1489, 1500, 1707, 1793, 1834, 2264, 2275, 2282, 3015, 3027, 3085, 3091, 3132, 3154, 3247, 3624
Zero-point energy: 105.7 kcal/mol
Entropy at 298.15 K (vibrations below 60 cm^-1 counted as 60): 440.7 J/(mol K)
Rotational constants (GHz): 1.235, 0.922, 0.635